Bond strengths (calculated, isolated molecules, 298.15 K, machine-learned potential, ±0.5 kcal/mol)

CS(=O)(=O)CNC(=O)CN[N+](=O)[O-]:

bond: radicals formed; bond dissociation enthalpy (kcal/mol)
C-S: [CH3] + O=C(CN[N+](=O)[O-])NC[S](=O)=O; 74.6
C-S: C[S](=O)=O + [CH2]NC(=O)CN[N+](=O)[O-]; 67.1
C-N: [CH2]S(C)(=O)=O + [NH]C(=O)CN[N+](=O)[O-]; 101.6
C-N: CS(=O)(=O)C[NH] + O=[C]CN[N+](=O)[O-]; 100.9
C-C: CS(=O)(=O)CN[C]=O + [CH2]N[N+](=O)[O-]; 84.2
C-N: [CH2]C(=O)NCS(C)(=O)=O + [NH][N+](=O)[O-]; 87.5
C-H: [CH2]S(=O)(=O)CNC(=O)CN[N+](=O)[O-] + [H]; 105.2
C-H: CS(=O)(=O)[CH]NC(=O)CN[N+](=O)[O-] + [H]; 95.0
N-H: CS(=O)(=O)C[N]C(=O)CN[N+](=O)[O-] + [H]; 112.1
C-H: CS(=O)(=O)CNC(=O)[CH]N[N+](=O)[O-] + [H]; 87.9
N-H: CS(=O)(=O)CNC(=O)C[N][N+](=O)[O-] + [H]; 103.5
N-N: CS(=O)(=O)CNC(=O)C[NH] + O=[N+][O-]; 49.0

CS(=O)(=O)CNC(=O)CS:

C-S: [CH3] + O=C(CS)NC[S](=O)=O; 71.9
C-S: C[S](=O)=O + [CH2]NC(=O)CS; 65.6
C-N: [CH2]S(C)(=O)=O + [NH]C(=O)CS; 100.9
C-N: CS(=O)(=O)C[NH] + O=[C]CS; 99.2
C-C: CS(=O)(=O)CN[C]=O + [CH2]S; 83.6
C-S: [CH2]C(=O)NCS(C)(=O)=O + [SH]; 71.1
C-H: [CH2]S(=O)(=O)CNC(=O)CS + [H]; 104.1
C-H: CS(=O)(=O)[CH]NC(=O)CS + [H]; 93.9
N-H: CS(=O)(=O)C[N]C(=O)CS + [H]; 109.5
C-H: CS(=O)(=O)CNC(=O)[CH]S + [H]; 89.8
S-H: CS(=O)(=O)CNC(=O)C[S] + [H]; 87.4

CS(=O)(=O)OCC(=O)NCF:

C-S: [CH3] + O=C(CO[S](=O)=O)NCF; 80.4
O-S: C[S](=O)=O + [O]CC(=O)NCF; 80.0
C-O: CS([O])(=O)=O + [CH2]C(=O)NCF; 83.4
C-C: [CH2]OS(C)(=O)=O + O=[C]NCF; 88.3
C-N: CS(=O)(=O)OC[C]=O + [NH]CF; 97.9
C-N: CS(=O)(=O)OCC([NH])=O + [CH2]F; 102.8
C-F: [CH2]NC(=O)COS(C)(=O)=O + [F]; 108.7
C-H: [CH2]S(=O)(=O)OCC(=O)NCF + [H]; 105.4
C-H: CS(=O)(=O)O[CH]C(=O)NCF + [H]; 94.2
N-H: CS(=O)(=O)OCC(=O)[N]CF + [H]; 111.2
C-H: CS(=O)(=O)OCC(=O)N[CH]F + [H]; 99.0